Calculated reaction enthalpies from bond strengths (gas phase, 298.15 K, bond dissociation enthalpies in kcal/mol, ±0.5 kcal/mol)

O=C(O)C1CNCN1 + S (hydrogen sulfide) -> O=C(O)S + C1CNCN1
Broken: C-C in O=C(O)C1CNCN1 87.1, S-H in S (hydrogen sulfide) 90.9
Formed: C-S in O=C(O)S 78.1, C-H in C1CNCN1 92.4
ΔH = 178.0 - 170.5 = 7.5 kcal/mol